Computed enthalpies of isomers (gas phase, 298.15 K)

**C10H12N2O2 (±1 kJ/mol)**

isomer	enthalpy above the lowest of these (kJ/mol)
C/N=C(\Cc1ccc(N)cc1)C(=O)O	0.0
C/N=C(/Cc1ccc(N)cc1)C(=O)O	21.4

**C8H15NO2Si (±0.9 kJ/mol)**

isomer	enthalpy above the lowest of these (kJ/mol)
CC(=O)CC(=O)/N=C\[Si](C)(C)C	0.0
CC(=O)CC(=O)/N=C/[Si](C)(C)C	0.3

**C7H8F2N2O (±2 kJ/mol)**

isomer	enthalpy above the lowest of these (kJ/mol)
CC(=O)Nc1c[nH]c(C(F)F)c1	0.0
CCOc1nnccc1C(F)F	149.0
CCOc1cnncc1C(F)F	176.7

**C8H10BNO3 (±1 kJ/mol)**

isomer	enthalpy above the lowest of these (kJ/mol)
OB(O)/C=C\OCc1ccncc1	0.0
OB(O)/C=C/OCc1ccncc1	1.2